Deprotonation enthalpies of CSC(=O)CC#N, computed (isolated molecules, 298.15 K, ±1.8 kJ/mol):

| ion formed | atom | deprotonation enthalpy (kJ/mol) |
| --- | --- | --- |
| CSC(=O)[CH-]C#N | C | 1393.1 |